## Computed conformers of CC[C@@H]1C[C@H](C#N)CCC1=O (gas phase, atoms numbered as in the SMILES, hydrogens last, machine-learned potential, ±0.4 kJ/mol)

conformer	shape	relative energy (kJ/mol)
1	C1-C2-C3-C4 -165°	0.00
2	C1-C2-C3-C4 -63°	1.27
3	C1-C2-C3-C4 54°	2.80
4	C1-C2-C3-C4 57°	14.81
5	C1-C2-C3-C4 -70°	15.22